Computed proton affinities (gas phase, 298.15 K, ±2 kJ/mol)

Cc1cccc(NC(=O)CN)c1

ion formed: atom; proton affinity (kJ/mol)
Cc1cccc(NC(=O)C[NH3+])c1: N; 927
Cc1cccc(NC(=[OH+])CN)c1: O; 921

CCc1cccc(OCSC)c1

CCc1cccc(OC[SH+]C)c1: S; 846
CCc1cccc([OH+]CSC)c1: O; 815